## Computed enthalpies of homolysis (gas phase, 298.15 K, from a machine-learned potential, ±2 kJ/mol)

### C=CCOC(=O)NCC#N

| bond | radicals formed | enthalpy of homolysis (kJ/mol) |
| --- | --- | --- |
| C-C | [CH]=C + [CH2]OC(=O)NCC#N | 418.5 |
| C-O | [CH2]C=C + N#CCNC([O])=O | 318.7 |
| C-O | C=CC[O] + N#CCN[C]=O | 422.3 |
| C-N | C=CCO[C]=O + N#CC[NH] | 424.5 |
| C-N | C=CCOC([NH])=O + [CH2]C#N | 358.0 |
| C-C | [CH2]NC(=O)OCC=C + [C]#N | 462.8 |
| C-H | [CH]=CCOC(=O)NCC#N + [H] | 465.9 |
| C-H | C=[C]COC(=O)NCC#N + [H] | 460.9 |
| C-H | C=C[CH]OC(=O)NCC#N + [H] | 350.0 |
| N-H | C=CCOC(=O)[N]CC#N + [H] | 457.9 |
| C-H | C=CCOC(=O)N[CH]C#N + [H] | 355.3 |

### N#CC1CCCC1C#N

| bond | radicals formed | enthalpy of homolysis (kJ/mol) |
| --- | --- | --- |
| C-C | [C]#N + N#CC1[CH]CCC1 | 486.5 |
| C-H | N#C[C]1CCCC1C#N + [H] | 377.2 |
| C-H | N#CC1[CH]CCC1C#N + [H] | 412.1 |
| C-H | N#CC1C[CH]CC1C#N + [H] | 406.9 |